Geometry and vibrations of O[C@@]1(Sc2ccccc2)CC[C@@H](F)C1, C11H13FOS, calculated (isolated molecules, Å, at the energy minimum)

27
O[C@@]1(Sc2ccccc2)CC[C@@H](F)C1 C11H13FOS
H 2.190 -0.597 0.862
F 3.065 -1.881 -0.385
H -0.055 -3.587 -0.321
C -0.897 1.210 0.427
C -1.271 2.847 -1.302
H 1.045 -1.665 -1.698
C -1.422 1.552 -0.822
C 1.278 -2.576 1.077
H -0.850 -3.147 1.194
H 0.385 4.222 1.314
C 0.866 -1.061 -0.807
C -0.120 3.478 0.714
C 1.900 -1.443 0.243
C -0.464 -1.512 -0.225
H -1.667 3.103 -2.275
O -1.406 -1.642 -1.263
H -2.256 -1.841 -0.859
H -1.929 0.802 -1.412
S -1.069 -0.411 1.113
H 0.174 1.902 2.150
H -0.525 4.822 -0.909
C -0.628 3.814 -0.535
H 0.886 -0.012 -1.089
C -0.241 2.176 1.190
H 1.191 -2.270 2.117
H 1.923 -3.450 1.036
C -0.103 -2.833 0.465

Frequencies (harmonic, cm-1): 13, 31, 54, 91, 145, 211, 252, 256, 290, 338, 353, 407, 421, 436, 445, 479, 515, 567, 617, 625, 637, 704, 715, 760, 778, 859, 870, 903, 933, 975, 991, 1000, 1008, 1016, 1018, 1046, 1064, 1094, 1101, 1119, 1122, 1150, 1174, 1200, 1210, 1231, 1234, 1296, 1305, 1327, 1343, 1351, 1351, 1393, 1400, 1474, 1483, 1486, 1507, 1515, 1622, 1633, 3053, 3064, 3081, 3093, 3103, 3135, 3138, 3182, 3188, 3197, 3208, 3216, 3806
Zero-point energy: 577 kJ/mol
Entropy at 298.15 K (vibrations below 60 cm^-1 counted as 60): 471.3 J/(mol K)
Rotational constants (GHz): 1.063, 0.401, 0.364